Computed proton affinities (gas phase, 298.15 K, from a machine-learned potential, ±2 kJ/mol):

**NCc1ccc(S)o1**

ion formed	atom	proton affinity (kJ/mol)
[NH3+]Cc1ccc(S)o1	N	908
NCc1ccc([SH2+])o1	S	781

**Nc1ccc(-c2ccc([SiH3])o2)cc1**

ion formed	atom	proton affinity (kJ/mol)
[NH3+]c1ccc(-c2ccc([SiH3])o2)cc1	N	884